Conformers of N=CCC1CC1 (computed, isolated molecules, atoms numbered as in the SMILES, hydrogens last, machine-learned potential, ±0.004 eV):

| conformer | shape | relative energy (eV) |
| --- | --- | --- |
| 1 | N1-C2-C3-C4 -5°; C2-C3-C4-C5 82° | 0.000 |
| 2 | N1-C2-C3-C4 121°; C2-C3-C4-C5 82° | 0.032 |
| 3 | N1-C2-C3-C4 -122°; C2-C3-C4-C5 83° | 0.045 |
| 4 | N1-C2-C3-C4 -108°; C2-C3-C4-C5 -31° | 0.080 |